Calculated heats of reaction (isolated molecules, 298.15 K, ±1.8 to 5 kJ/mol)

reaction: type, heat of reaction (kJ/mol)
CC(=O)OCC(CCO)OC(C)=O + C (methane) -> CC (ethane) + CC(=O)OC(CCO)COC=O: exchange of groups with methane, 54
CC(=O)OCC(CCO)OC(C)=O + ClCl (chlorine) -> CC(=O)OCC(OC(C)=O)C(Cl)CO + Cl (hydrogen chloride): chlorination of a saturated carbon, -117
CC(=O)OCC(CCO)OC(C)=O -> CC(=O)OCC(CC=O)OC(C)=O + [H][H] (hydrogen): loss of hydrogen from the alcohol, 82
CC(=O)OCC(CCO)OC(C)=O + C (methane) -> CCC(COC(C)=O)OC(C)=O + CO (methanol): exchange of groups with methane, 27
CC(=O)C(O)O + CN (methylamine) -> CN=C(C)C(O)O + O (water): imine formation with methylamine, -11
CC(=O)C(O)O + O (water) -> CC(O)(O)C(O)O: hydration of the carbonyl group, -37
CC(=O)C(O)O + NO (hydroxylamine) -> CC(=NO)C(O)O + O (water): oxime formation, -44
CC(=O)C(O)O + C#N (hydrogen cyanide) -> CC(O)(C#N)C(O)O: addition of hydrogen cyanide to the carbonyl group, -55
NCCC(N)=S + ClCl (chlorine) -> NC(=S)CC(N)Cl + Cl (hydrogen chloride): chlorination of a saturated carbon, -139
NCCC(N)=S + C (methane) -> CCC(N)=S + CN (methylamine): exchange of groups with methane, 34
NCCC(N)=S + ClCl (chlorine) -> NCC(Cl)C(N)=S + Cl (hydrogen chloride): chlorination of a saturated carbon, -119
CSc1ccc2nc(C(C)C)[nH]c2c1 + O[N+](=O)[O-] (nitric acid) -> CSc1cc([N+](=O)[O-])c2nc(C(C)C)[nH]c2c1 + O (water): nitration of the aromatic ring with nitric acid, -110
CSc1ccc2nc(C(C)C)[nH]c2c1 + ClCl (chlorine) -> CSc1ccc2nc(C(C)(C)Cl)[nH]c2c1 + Cl (hydrogen chloride): chlorination of a saturated carbon, -135
CSc1ccc2nc(C(C)C)[nH]c2c1 + ClCl (chlorine) -> CSc1cc(Cl)c2nc(C(C)C)[nH]c2c1 + Cl (hydrogen chloride): chlorination of the aromatic ring, -119
CSc1ccc2nc(C(C)C)[nH]c2c1 + ClCl (chlorine) -> CSc1ccc2nc(C(C)C)[nH]c2c1Cl + Cl (hydrogen chloride): chlorination of the aromatic ring, -123
OC1=NCCO1 + ClCl (chlorine) -> OC1=NCC(Cl)O1 + Cl (hydrogen chloride): chlorination of a saturated carbon, -131
OC1=NCCO1 + [H][H] (hydrogen) -> OC1NCCO1: hydrogenation of the C=N bond, -47
OC1=NCCO1 + ClCl (chlorine) -> OC1=NC(Cl)CO1 + Cl (hydrogen chloride): chlorination of a saturated carbon, -132
CCc1cc(C(C)=O)nc(Cl)n1 + C#N (hydrogen cyanide) -> CCc1cc(C(C)(O)C#N)nc(Cl)n1: addition of hydrogen cyanide to the carbonyl group, -42
CCc1cc(C(C)=O)nc(Cl)n1 + O[N+](=O)[O-] (nitric acid) -> CCc1nc(Cl)nc(C(C)=O)c1[N+](=O)[O-] + O (water): nitration of the aromatic ring with nitric acid, -81
CCc1cc(C(C)=O)nc(Cl)n1 + ClCl (chlorine) -> CCc1cc(C(=O)CCl)nc(Cl)n1 + Cl (hydrogen chloride): chlorination of a saturated carbon, -99
CP(C)C1c2c(Cl)ccc(C#N)c2C1S(N)(=O)=O + O (water) -> CP(C)C1c2c(Cl)ccc(C(N)=O)c2C1S(N)(=O)=O: addition of water to the C≡N bond, -89
CP(C)C1c2c(Cl)ccc(C#N)c2C1S(N)(=O)=O + O[N+](=O)[O-] (nitric acid) -> CP(C)C1c2c(Cl)cc([N+](=O)[O-])c(C#N)c2C1S(N)(=O)=O + O (water): nitration of the aromatic ring with nitric acid, -95
CP(C)C1c2c(Cl)ccc(C#N)c2C1S(N)(=O)=O + ClCl (chlorine) -> CP(C)C1(Cl)c2c(Cl)ccc(C#N)c2C1S(N)(=O)=O + Cl (hydrogen chloride): chlorination of a saturated carbon, -105
CP(C)C1c2c(Cl)ccc(C#N)c2C1S(N)(=O)=O + ClCl (chlorine) -> CP(CCl)C1c2c(Cl)ccc(C#N)c2C1S(N)(=O)=O + Cl (hydrogen chloride): chlorination of a saturated carbon, -109
CSCOc1cccc(C=O)c1 + NO (hydroxylamine) -> CSCOc1cccc(C=NO)c1 + O (water): oxime formation, -54
CSCOc1cccc(C=O)c1 + ClCl (chlorine) -> CSCOc1cc(Cl)cc(C=O)c1 + Cl (hydrogen chloride): chlorination of the aromatic ring, -122
CSCOc1cccc(C=O)c1 + O (water) -> CSCOc1cccc(C(O)O)c1: hydration of the carbonyl group, -14
CSCOc1cccc(C=O)c1 + OO (hydrogen peroxide) -> CS(=O)COc1cccc(C=O)c1 + O (water): oxidation of the sulfur atom with hydrogen peroxide, -206
C=CC(C=O)COC + C#N (hydrogen cyanide) -> C=CC(COC)C(O)C#N: addition of hydrogen cyanide to the carbonyl group, -69
C=CC(C=O)COC + Br (hydrogen bromide) -> COCC(C=O)CCBr: addition of hydrogen bromide to the C=C bond, -79
C=CC(C=O)COC + CO (methanol) -> C=CC(COC)C(O)OC: addition of methanol to the carbonyl group, -65
C=CC(C=O)COC + ClCl (chlorine) -> C=CC(C=O)COCCl + Cl (hydrogen chloride): chlorination of a saturated carbon, -135
C=CN1CC(NC(C)=O)CC1=O + BrBr (bromine) -> CC(=O)NC1CC(=O)N(C(Br)CBr)C1: addition of bromine to the C=C bond, -106
C=CN1CC(NC(C)=O)CC1=O + O (water) -> CC(=O)NC1CC(=O)N(CCO)C1: addition of water to the C=C bond, -28
C=CN1CC(NC(C)=O)CC1=O + Br (hydrogen bromide) -> CC(=O)NC1CC(=O)N(CCBr)C1: addition of hydrogen bromide to the C=C bond, -53
C=CN1CC(NC(C)=O)CC1=O + [H][H] (hydrogen) -> CCN1CC(NC(C)=O)CC1=O: hydrogenation of the C=C bond, -110
FC(F)c1cccnc1S + O[N+](=O)[O-] (nitric acid) -> O=[N+]([O-])c1ccnc(S)c1C(F)F + O (water): nitration of the aromatic ring with nitric acid, -86
FC(F)c1cccnc1S + ClCl (chlorine) -> FC(F)(Cl)c1cccnc1S + Cl (hydrogen chloride): chlorination of a saturated carbon, -117
FC(F)c1cccnc1S + O[N+](=O)[O-] (nitric acid) -> O=[N+]([O-])c1ccc(C(F)F)c(S)n1 + O (water): nitration of the aromatic ring with nitric acid, -113
FC(F)c1cccnc1S + C (methane) -> Cc1cccnc1S + FCF: exchange of groups with methane, 13